Computed torsional profiles (isolated molecules, the rest relaxed at each angle, atoms numbered as in the SMILES, hydrogens last, machine-learned potential, ±0.1 kcal/mol)

NC(=O)C1=NOCC1:

N1-C2-C4-N5 angle (degrees): torsional energy (kcal/mol)
0: 0.0
30: 0.8
60: 3.7
90: 7.2
120: 8.5
150: 7.9
180: 7.8
210: 7.9
240: 8.5
270: 7.2
300: 3.7
330: 0.8

CSC[SiH2][SiH3]:

C1-S2-C3-Si4 angle (degrees): torsional energy (kcal/mol)
0: 2.8
30: 1.8
60: 0.7
90: 0.7
120: 1.8
150: 0.7
180: 0.0
210: 0.7
240: 1.8
270: 0.7
300: 0.7
330: 1.8

C#CCc1cc(=O)[nH]c(=O)[nH]1:

C2-C3-C4-C5 angle (degrees): torsional energy (kcal/mol)
0: 0.8
30: 1.7
60: 3.0
90: 1.9
120: 0.4
150: 0.0
180: 0.4
210: 0.0
240: 0.4
270: 1.9
300: 3.0
330: 1.7

C[S@@](=O)[C@@H]1C(=O)N[C@@H]1F:

C1-S2-C4-C5 angle (degrees): torsional energy (kcal/mol)
0: 6.3
30: 2.0
60: 1.9
90: 4.3
120: 5.5
150: 2.7
180: 2.3
210: 5.2
240: 4.6
270: 0.7
300: 1.1
330: 5.3